# Computed tautomers (gas phase, 298.15 K, ±0.4 kcal/mol)

{"tautomer_a": "O=NCn1ccnc1", "tautomer_b": "ON=Cn1ccnc1", "delta_h_a_to_b_kcal_per_mol": -17.2, "delta_g_a_to_b_kcal_per_mol": -17.0}
{"tautomer_a": "CCSSC=CO", "tautomer_b": "CCSSCC=O", "delta_h_a_to_b_kcal_per_mol": -3.8, "delta_g_a_to_b_kcal_per_mol": -4.7}
{"tautomer_a": "C=CCSC=C(O)O", "tautomer_b": "C=CCSCC(=O)O", "delta_h_a_to_b_kcal_per_mol": -20.9, "delta_g_a_to_b_kcal_per_mol": -20.4}
{"tautomer_a": "CC(O)CC=C(O)O", "tautomer_b": "CC(O)CCC(=O)O", "delta_h_a_to_b_kcal_per_mol": -26.8, "delta_g_a_to_b_kcal_per_mol": -26.0}
{"tautomer_a": "CC(C)CCC=O", "tautomer_b": "CC(C)CC=CO", "delta_h_a_to_b_kcal_per_mol": 7.8, "delta_g_a_to_b_kcal_per_mol": 8.1}
{"tautomer_a": "CC(CN)CC=CO", "tautomer_b": "CC(CN)CCC=O", "delta_h_a_to_b_kcal_per_mol": -8.7, "delta_g_a_to_b_kcal_per_mol": -7.8}
{"tautomer_a": "COC1=CCON1", "tautomer_b": "COC1=NOCC1", "delta_h_a_to_b_kcal_per_mol": -19.5, "delta_g_a_to_b_kcal_per_mol": -19.4}
{"tautomer_a": "C=C(O)CSCF", "tautomer_b": "CC(=O)CSCF", "delta_h_a_to_b_kcal_per_mol": -10.6, "delta_g_a_to_b_kcal_per_mol": -11.2}
{"tautomer_a": "CC(O)=CSCF", "tautomer_b": "CC(=O)CSCF", "delta_h_a_to_b_kcal_per_mol": -5.3, "delta_g_a_to_b_kcal_per_mol": -5.7}
{"tautomer_a": "OCC1=CSCC1=S", "tautomer_b": "OCc1cscc1S", "delta_h_a_to_b_kcal_per_mol": -8.1, "delta_g_a_to_b_kcal_per_mol": -8.1}
{"tautomer_a": "CNC(O)=C(N)Br", "tautomer_b": "CNC(=O)C(N)Br", "delta_h_a_to_b_kcal_per_mol": -24.0, "delta_g_a_to_b_kcal_per_mol": -24.6}
{"tautomer_a": "CNC(O)C(=N)Br", "tautomer_b": "CNC(=O)C(N)Br", "delta_h_a_to_b_kcal_per_mol": -24.3, "delta_g_a_to_b_kcal_per_mol": -24.9}
{"tautomer_a": "CN=C(O)C(N)Br", "tautomer_b": "CNC(=O)C(N)Br", "delta_h_a_to_b_kcal_per_mol": -15.2, "delta_g_a_to_b_kcal_per_mol": -15.6}
{"tautomer_a": "CC1C=C(O)C(O)O1", "tautomer_b": "CC1CC(O)C(=O)O1", "delta_h_a_to_b_kcal_per_mol": -22.6, "delta_g_a_to_b_kcal_per_mol": -22.3}
{"tautomer_a": "CC1CC(=O)C(O)O1", "tautomer_b": "CC1CC(O)C(=O)O1", "delta_h_a_to_b_kcal_per_mol": -14.0, "delta_g_a_to_b_kcal_per_mol": -13.7}
{"tautomer_a": "CC1CC(O)=C(O)O1", "tautomer_b": "CC1CC(O)C(=O)O1", "delta_h_a_to_b_kcal_per_mol": -27.8, "delta_g_a_to_b_kcal_per_mol": -26.9}
{"tautomer_a": "COC(O)=C1C=C1C=O", "tautomer_b": "COC(=O)C1C=C1C=O", "delta_h_a_to_b_kcal_per_mol": -37.2, "delta_g_a_to_b_kcal_per_mol": -36.8}
{"tautomer_a": "COC(=O)C1=CC1=CO", "tautomer_b": "COC(=O)C1C=C1C=O", "delta_h_a_to_b_kcal_per_mol": -19.3, "delta_g_a_to_b_kcal_per_mol": -19.1}
{"tautomer_a": "COC(=O)C1=CC1C=O", "tautomer_b": "COC(=O)C1C=C1C=O", "delta_h_a_to_b_kcal_per_mol": -1.0, "delta_g_a_to_b_kcal_per_mol": -1.1}